**Reaction enthalpies from bond strengths (calculated, gas phase, 298.15 K, bond dissociation enthalpies in kJ/mol, ±2 kJ/mol)**

Brc1ccc(C2CC2)s1 + [H][H] → Br + c1csc(C2CC2)c1: ΔH -71 kJ/mol
  broken: Br-C in Brc1ccc(C2CC2)s1 350, H-H in [H][H] 435
  formed: Br-H in Br 365, C-H in c1csc(C2CC2)c1 491

C#CCc1ccc(C#C)s1 + S → C#Cc1ccc(S)s1 + C#CC: ΔH 11 kJ/mol
  broken: C-C in C#CCc1ccc(C#C)s1 397, S-H in S 380
  formed: C-S in C#Cc1ccc(S)s1 383, C-H in C#CC 383

C#Cc1ccc(-c2cccs2)s1 + CCl → Cc1ccc(-c2cccs2)s1 + C#CCl: ΔH 42 kJ/mol
  broken: C-C in C#Cc1ccc(-c2cccs2)s1 604, C-Cl in CCl 350
  formed: C-C in Cc1ccc(-c2cccs2)s1 453, C-Cl in C#CCl 459